Calculated vibrations of CC(C)C[C@@H](O)CCO, C7H16O2 (isolated molecules, harmonic):

Vibrational wavenumbers, cm⁻¹: 44, 63, 103, 125, 199, 232, 251, 260, 271, 303, 353, 387, 425, 461, 480, 542, 572, 826, 856, 866, 921, 932, 959, 975, 978, 1036, 1084, 1101, 1118, 1161, 1184, 1205, 1212, 1247, 1272, 1306, 1314, 1341, 1357, 1381, 1393, 1399, 1408, 1419, 1450, 1464, 1474, 1479, 1495, 1501, 1511, 1518, 1528, 2967, 3009, 3012, 3021, 3024, 3037, 3051, 3060, 3065, 3092, 3092, 3100, 3107, 3116, 3777, 3864
Zero-point energy: 143.2 kcal/mol
Entropy at 298.15 K (vibrations below 60 cm^-1 counted as 60): 432.1 J/(mol K)
Rotational constants (GHz): 3.702, 0.688, 0.663